Spider of single atoms of Br and K, K22Br16, computed

Start (Å):
K (2.20, 2.70, 0.16); K (-0.82, 3.23, -0.03); K (-2.90, 1.38, -0.03); K (-2.90, -1.40, 0.04); K (-0.76, -3.20, -0.00); K (2.22, -2.79, 0.04); Br (6.27, 2.71, 1.67); Br (8.97, 3.81, 2.78); Br (10.93, 4.68, 0.21); Br (13.06, 5.52, -2.35); K (2.64, 6.38, 1.58); K (3.61, 8.97, 2.79); K (4.47, 11.00, 0.18); K (5.32, 13.10, -2.36); Br (-2.64, 6.28, 1.68); Br (-3.75, 9.00, 2.79); Br (-4.58, 10.88, 0.20); Br (-5.60, 13.07, -2.33); K (-6.29, 2.48, 1.58); K (-9.11, 3.60, 2.70); K (-11.07, 4.50, 0.18); K (-13.16, 5.43, -2.38); Br (-6.21, -2.69, 1.68); Br (-8.96, -3.86, 2.72); Br (-11.06, -4.69, 0.22); Br (-12.97, -5.59, -2.36); K (-2.49, -6.32, 1.58); K (-3.64, -9.03, 2.72); K (-4.48, -11.07, 0.31); K (-5.24, -13.13, -2.33); Br (2.64, -6.41, 1.61); Br (3.77, -8.89, 2.83); Br (4.62, -10.93, 0.18); Br (5.44, -13.00, -2.34); K (6.29, -2.65, 1.70); K (9.03, -3.60, 2.78); K (11.05, -4.59, 0.21); K (13.07, -5.25, -2.23)

Relaxed: K22Br16
Energy released: 68.4 eV, ±2%

Relaxed positions (Å):
K -1.24 1.52 -1.05
K -3.24 5.49 0.47
K -5.94 2.62 -2.73
K -4.57 -1.26 -1.52
K 0.62 -2.62 -0.26
K 4.15 -0.65 1.47
Br 1.67 0.42 -0.18
Br 5.41 1.89 2.92
Br 5.74 0.90 -0.97
Br 9.68 1.74 -4.59
K 0.05 0.36 2.59
K 3.26 2.84 5.05
K 0.31 4.76 2.56
K 0.67 6.08 -1.96
Br -2.17 2.64 1.89
Br -4.52 5.87 3.23
Br -6.11 5.19 -0.74
Br -8.23 3.80 -4.47
K -4.33 0.14 2.39
K -3.23 3.69 4.91
K -6.42 3.57 2.09
K -8.23 6.18 -2.68
Br -2.18 -1.39 0.59
Br -5.62 1.78 4.62
Br -6.21 0.94 0.03
Br -3.33 0.89 -3.29
K 2.01 -5.51 2.85
K 1.44 -11.29 4.33
K 1.83 -8.68 0.02
K -0.21 -13.08 0.80
Br 1.81 -2.36 2.73
Br 2.37 -8.53 3.20
Br 1.67 -5.55 -0.24
Br 0.59 -11.10 -1.30
K 3.57 3.02 0.30
K 7.93 1.92 1.09
K 7.12 0.50 -3.65
K 10.85 2.88 -2.10

Heated to 2200 K, 1.5 ps at each temperature: K16Br14, K3Br2, K2 and K